Weakest bonds of unstable molecules (computed, isolated molecules, 298.15 K, from a machine-learned potential, ±2 kJ/mol)

{"molecule": "O=[N+]([O-])NC1CCCC(Cl)C1", "weakest_bond": "N-N", "bond_dissociation_enthalpy_kj_per_mol": 212}